Reaction enthalpies from bond strengths (calculated, isolated molecules, 298.15 K, bond dissociation enthalpies in kcal/mol, ±0.5 kcal/mol)

N#Cc1ccc(C(Cl)Cc2ccc(Cl)cc2)cc1 + F → FC(Cl)Cc1ccc(Cl)cc1 + N#Cc1ccccc1; broken C-C in N#Cc1ccc(C(Cl)Cc2ccc(Cl)cc2)cc1 101.9, F-H in F 136.3; formed C-F in FC(Cl)Cc1ccc(Cl)cc1 112.2, C-H in N#Cc1ccccc1 113.2; ΔH 238.2 - 225.4 = 12.8 kcal/mol

N#Cc1ccc(CCCl)cc1 + BrBr → Br + N#Cc1ccc(CC(Cl)Br)cc1; broken H-C in N#Cc1ccc(CCCl)cc1 97.9, Br-Br in BrBr 46.0; formed H-Br in Br 87.2, C-Br in N#Cc1ccc(CC(Cl)Br)cc1 65.3; ΔH 143.9 - 152.5 = -8.6 kcal/mol

NC(Cl)Cc1ccco1 + Cl → NCl + ClCCc1ccco1; broken N-C in NC(Cl)Cc1ccco1 90.2, Cl-H in Cl 103.0; formed N-Cl in NCl 61.3, C-H in ClCCc1ccco1 98.5; ΔH 193.2 - 159.8 = 33.4 kcal/mol

O=C(O)CC(Cl)Cl + C → CC(Cl)Cl + CC(=O)O; broken C-C in O=C(O)CC(Cl)Cl 82.2, C-H in C 104.7; formed C-C in CC(Cl)Cl 88.3, C-H in CC(=O)O 98.6; ΔH 186.9 - 186.9 = 0.0 kcal/mol